## Conformers (calculated, isolated molecules, atoms numbered as in the SMILES, hydrogens last, ±0.1 kcal/mol)

### COc1cccc(C(=O)OCCl)c1

conformer: shape, relative energy (kcal/mol)
1: C1-O2-C3-C4 -178°; C6-C7-C8-O9 -178°; C7-C8-O10-C11 -177°; C8-O10-C11-Cl12 85°, 0.00
2: C1-O2-C3-C4 -179°; C6-C7-C8-O9 3°; C7-C8-O10-C11 -177°; C8-O10-C11-Cl12 85°, 0.33
3: C1-O2-C3-C4 180°; C6-C7-C8-O9 180°; C7-C8-O10-C11 180°; C8-O10-C11-Cl12 -180°, 1.45
4: C1-O2-C3-C4 -180°; C6-C7-C8-O9 0°; C7-C8-O10-C11 180°; C8-O10-C11-Cl12 -179°, 1.62
5: C1-O2-C3-C4 0°; C6-C7-C8-O9 0°; C7-C8-O10-C11 -180°; C8-O10-C11-Cl12 -180°, 2.16

### COCCOC(=O)OCC(N)=O

1: C1-O2-C3-C4 -177°; O2-C3-C4-O5 66°; C3-C4-O5-C6 79°; C4-O5-C6-O7 1°; O5-C6-O8-C9 180°, 0.00
2: C1-O2-C3-C4 -177°; O2-C3-C4-O5 71°; C3-C4-O5-C6 180°; C4-O5-C6-O7 -1°; O5-C6-O8-C9 180°, 0.24
3: C1-O2-C3-C4 177°; O2-C3-C4-O5 -69°; C3-C4-O5-C6 177°; C4-O5-C6-O7 1°; O5-C6-O8-C9 175°, 0.56
4: C1-O2-C3-C4 -170°; O2-C3-C4-O5 69°; C3-C4-O5-C6 -93°; C4-O5-C6-O7 169°; O5-C6-O8-C9 179°; hydrogen bond N11-H···O2 2.00 Å, 0.64
5: C1-O2-C3-C4 -85°; O2-C3-C4-O5 74°; C3-C4-O5-C6 -180°; C4-O5-C6-O7 0°; O5-C6-O8-C9 -180°, 1.24

### C=C/C=C(/B(O)O)C(=O)[C@H]1CO1

1: C1-C2-C3-C4 -177°; C3-C4-B5-O6 -18°; C4-B5-O6-H17 178°; C4-B5-O7-H18 -2°; C3-C4-C8-O9 -148°; hydrogen bond O7-H···O9 1.92 Å, 0.00
2: C1-C2-C3-C4 180°; C3-C4-B5-O6 -159°; C4-B5-O6-H17 -2°; C4-B5-O7-H18 7°; C3-C4-C8-O9 35°; hydrogen bond O6-H···O12 2.00 Å, 6.87
3: C1-C2-C3-C4 179°; C3-C4-B5-O6 -178°; C4-B5-O6-H17 177°; C4-B5-O7-H18 -177°; C3-C4-C8-O9 47°, 7.26
4: C1-C2-C3-C4 -179°; C3-C4-B5-O6 6°; C4-B5-O6-H17 -178°; C4-B5-O7-H18 -179°; C3-C4-C8-O9 -120°, 8.11
5: C1-C2-C3-C4 180°; C3-C4-B5-O6 -27°; C4-B5-O6-H17 -7°; C4-B5-O7-H18 -4°; C3-C4-C8-O9 -36°, 8.48

### C=C/C=C(\B(O)O)C(=O)[C@H]1CO1

1: C1-C2-C3-C4 -178°; C3-C4-B5-O6 168°; C4-B5-O6-H17 0°; C4-B5-O7-H18 -180°; C3-C4-C8-O9 -164°; hydrogen bond O6-H···O9 1.83 Å, 0.00
2: C1-C2-C3-C4 178°; C3-C4-B5-O6 -164°; C4-B5-O6-H17 0°; C4-B5-O7-H18 179°; C3-C4-C8-O9 157°; hydrogen bond O6-H···O9 1.84 Å, 0.07
3: C1-C2-C3-C4 180°; C3-C4-B5-O6 28°; C4-B5-O6-H17 -178°; C4-B5-O7-H18 0°; C3-C4-C8-O9 15°; hydrogen bond O7-H···O12 1.92 Å, 4.09
4: C1-C2-C3-C4 -179°; C3-C4-B5-O6 -71°; C4-B5-O6-H17 178°; C4-B5-O7-H18 178°; C3-C4-C8-O9 -18°, 5.91
5: C1-C2-C3-C4 -179°; C3-C4-B5-O6 -128°; C4-B5-O6-H17 -180°; C4-B5-O7-H18 4°; C3-C4-C8-O9 -20°, 6.72

### C1CC[C@]23CCC[C@H]2NCOCC[C@H]3C1

1: C5 on C4 axial; C8 on C4 equatorial; C13 on C14 equatorial, 0.00
2: differs in other angles, 4.55
3: differs in other angles, 7.66

### C1CC[C@]23CCC[C@@H]2NCOCC[C@H]3C1

1: C5 on C4 axial; C8 on C4 equatorial; C13 on C14 equatorial, 0.00
2: differs in other angles, 3.65
3: differs in other angles, 4.77
4: differs in other angles, 7.26